Calculated bonds broken and formed (isolated molecules, 298.15 K, bond dissociation enthalpies in kcal/mol, ±0.5 kcal/mol)

C#CCNS(=O)(=O)CF + N -> NF + C#CCNS(C)(=O)=O: ΔH 42.7 kcal/mol
  broken: F-C in C#CCNS(=O)(=O)CF 109.0, N-H in N 107.2
  formed: F-N in NF 69.7, C-H in C#CCNS(C)(=O)=O 103.8